**Proton affinities, calculated (gas phase, 298.15 K, from a machine-learned potential, ±0.02 eV)**

**CC(C)(C)c1cc(N)nc(-c2ccccc2)c1**

| ion formed | atom | proton affinity (eV) |
| --- | --- | --- |
| CC(C)(C)c1cc(N)[nH+]c(-c2ccccc2)c1 | N | 10.228 |
| CC(C)(C)c1cc([NH3+])nc(-c2ccccc2)c1 | N | 9.293 |

**CC(C)(C)c1cc(O)nc(CN)c1**

| ion formed | atom | proton affinity (eV) |
| --- | --- | --- |
| CC(C)(C)c1cc(O)[nH+]c(CN)c1 | N | 10.137 |
| CC(C)(C)c1cc(O)nc(C[NH3+])c1 | N | 9.851 |
| CC(C)(C)c1cc([OH2+])nc(CN)c1 | O | 7.969 |

**CC(C)(C)c1cc(O)nc(S)c1**

| ion formed | atom | proton affinity (eV) |
| --- | --- | --- |
| CC(C)(C)c1cc(O)[nH+]c(S)c1 | N | 9.605 |
| CC(C)(C)c1cc(O)nc([SH2+])c1 | S | 8.269 |
| CC(C)(C)c1cc([OH2+])nc(S)c1 | O | 7.767 |

**CC(C)(C)c1cc(S(C)(=O)=O)cc(CN)n1**

| ion formed | atom | proton affinity (eV) |
| --- | --- | --- |
| CC(C)(C)c1cc(S(C)(=O)=O)cc(CN)[nH+]1 | N | 10.065 |
| CC(C)(C)c1cc(S(C)(=O)=O)cc(C[NH3+])n1 | N | 9.735 |
| CC(C)(C)c1cc(S(C)(=O)=[OH+])cc(CN)n1 | O | 8.616 |

**CC(C)(C)c1cc(S)cc(Br)n1**

| ion formed | atom | proton affinity (eV) |
| --- | --- | --- |
| CC(C)(C)c1cc(S)cc(Br)[nH+]1 | N | 9.760 |
| CC(C)(C)c1cc([SH2+])cc(Br)n1 | S | 7.798 |

**CC(C)c1cc(C#N)nc([N+](=O)[O-])c1**

| ion formed | atom | proton affinity (eV) |
| --- | --- | --- |
| CC(C)c1cc(C#N)[nH+]c([N+](=O)[O-])c1 | N | 8.794 |
| CC(C)c1cc(C#[NH+])nc([N+](=O)[O-])c1 | N | 8.070 |